Conformers, computed (isolated molecules, atoms numbered as in the SMILES, hydrogens last, from a machine-learned potential, ±0.4 kJ/mol)

**CC(=O)NCC(=O)c1cccc([N+](=O)[O-])c1**

conformer	shape	relative energy (kJ/mol)
1	C1-C2-N4-C5 179°; C2-N4-C5-C6 -179°; N4-C5-C6-O7 0°; C5-C6-C8-C9 -179°; C11-C12-N13-O14 -177°	0.0
2	C1-C2-N4-C5 180°; C2-N4-C5-C6 -180°; N4-C5-C6-O7 0°; C5-C6-C8-C9 0°; C11-C12-N13-O14 180°	0.2
3	C1-C2-N4-C5 -178°; C2-N4-C5-C6 -118°; N4-C5-C6-O7 -108°; C5-C6-C8-C9 9°; C11-C12-N13-O14 2°	5.1
4	C1-C2-N4-C5 177°; C2-N4-C5-C6 119°; N4-C5-C6-O7 111°; C5-C6-C8-C9 -10°; C11-C12-N13-O14 -179°	5.1
5	C1-C2-N4-C5 167°; C2-N4-C5-C6 -81°; N4-C5-C6-O7 -8°; C5-C6-C8-C9 -179°; C11-C12-N13-O14 0°	5.2

**C=CCc1ccc(-c2ccc([N+](=O)[O-])cc2)o1**

conformer	shape	relative energy (kJ/mol)
1	C1-C2-C3-C4 -118°; C2-C3-C4-C5 18°; C6-C7-C8-C9 177°; C10-C11-N12-O13 1°	0.0
2	C1-C2-C3-C4 -119°; C2-C3-C4-C5 -115°; C6-C7-C8-C9 178°; C10-C11-N12-O13 1°	0.4
3	C1-C2-C3-C4 -123°; C2-C3-C4-C5 114°; C6-C7-C8-C9 0°; C10-C11-N12-O13 0°	1.5
4	C1-C2-C3-C4 123°; C2-C3-C4-C5 -111°; C6-C7-C8-C9 -177°; C10-C11-N12-O13 0°	1.5

**CC(C)(C)C1CCN(CO)CC1**

conformer	shape	relative energy (kJ/mol)
1	C1-C2-C5-C6 58°; C7-N8-C9-O10 -67°; N8-C9-O10-H29 73°; C2 on C5 equatorial; C9 on N8 equatorial	0.0
2	C1-C2-C5-C6 -63°; C7-N8-C9-O10 -64°; N8-C9-O10-H29 180°; C2 on C5 equatorial; C9 on N8 equatorial	4.0
3	C1-C2-C5-C6 59°; C7-N8-C9-O10 167°; N8-C9-O10-H29 150°; C2 on C5 equatorial; C9 on N8 equatorial	12.7
4	C1-C2-C5-C6 168°; C7-N8-C9-O10 -70°; N8-C9-O10-H29 -51°	22.9
5	C1-C2-C5-C6 -71°; C7-N8-C9-O10 63°; N8-C9-O10-H29 176°	27.0

**OCN1CCO[C@H](S)C1**

conformer	shape	relative energy (kJ/mol)
1	H10-O1-C2-N3 -78°; O1-C2-N3-C4 -60°; O6-C7-S8-H18 -90°; C2 on N3 equatorial; S8 on C7 axial	0.0
2	H10-O1-C2-N3 -53°; O1-C2-N3-C4 168°; O6-C7-S8-H18 75°; C2 on N3 equatorial; S8 on C7 axial	2.0
3	H10-O1-C2-N3 -55°; O1-C2-N3-C4 -69°; O6-C7-S8-H18 -66°; C2 on N3 equatorial; S8 on C7 equatorial	4.3
4	H10-O1-C2-N3 80°; O1-C2-N3-C4 60°; O6-C7-S8-H18 -65°; C2 on N3 equatorial; S8 on C7 equatorial	4.4
5	H10-O1-C2-N3 55°; O1-C2-N3-C4 -168°; O6-C7-S8-H18 68°; C2 on N3 equatorial; S8 on C7 equatorial	7.1

**CC(=O)Nc1ccncc1SCc1nnn[nH]1**

conformer	shape	relative energy (kJ/mol)
1	C1-C2-N4-C5 176°; C2-N4-C5-C6 4°; C9-C10-S11-C12 -89°; C10-S11-C12-C13 -60°; S11-C12-C13-N14 -84°	0.0
2	C1-C2-N4-C5 178°; C2-N4-C5-C6 5°; C9-C10-S11-C12 -90°; C10-S11-C12-C13 -60°; S11-C12-C13-N14 -83°	0.6
3	C1-C2-N4-C5 178°; C2-N4-C5-C6 -5°; C9-C10-S11-C12 -92°; C10-S11-C12-C13 -99°; S11-C12-C13-N14 20°; hydrogen bond N4-H···N14 2.09 Å	10.4
4	C1-C2-N4-C5 175°; C2-N4-C5-C6 1°; C9-C10-S11-C12 106°; C10-S11-C12-C13 127°; S11-C12-C13-N14 -65°	11.4
5	C1-C2-N4-C5 -179°; C2-N4-C5-C6 5°; C9-C10-S11-C12 -102°; C10-S11-C12-C13 72°; S11-C12-C13-N14 108°	14.3

**O=C(N[C@H]1NC[C@H]2[C@H]1CCC[C@@H]2C(F)F)n1cnnc1**

conformer	shape	relative energy (kJ/mol)
1	O1-C2-N3-C4 7°; C2-N3-C4-N5 154°; C11-C12-C13-F14 173°; O1-C2-N16-C17 171°; C6 on C7 equatorial; C4 on C8 equatorial; C13 on C12 equatorial	0.0
2	O1-C2-N3-C4 -2°; C2-N3-C4-N5 151°; C11-C12-C13-F14 175°; O1-C2-N16-C17 -170°; C6 on C7 equatorial; C4 on C8 equatorial; C13 on C12 equatorial	12.0
3	O1-C2-N3-C4 -4°; C2-N3-C4-N5 153°; C11-C12-C13-F14 -62°; O1-C2-N16-C17 -168°; C6 on C7 equatorial; C4 on C8 equatorial; C13 on C12 equatorial	14.4